# Isomers, calculated (gas phase, 298.15 K)

## C9H14O2 (±0.9 kJ/mol)

isomer,relative enthalpy (kJ/mol)
C=CO[C@@H](C)/C=C/CC(C)=O,0
C=CO[C@@H](C)/C=C\CC(C)=O,6

## C10H7NS (±2 kJ/mol)

isomer,relative enthalpy (kJ/mol)
C#Cc1ccc2c(S)c[nH]c2c1,0
C#Cc1c(C#N)cccc1SC,51

## C6H10O4Si (±2 kJ/mol)

isomer,relative enthalpy (kJ/mol)
O=C(O)CCOC(=O)/C=C\[SiH3],0
CC(=O)OCC(=O)C(=O)C[SiH3],27
COC(=O)/C=C/C(=O)OC[SiH3],64

## C8H11BrN4O (±1 kJ/mol)

isomer,relative enthalpy (kJ/mol)
N[C@@H]1N[C@@H](NO)Nc2cccc(Br)c21,0
N[C@@H]1N[C@H](NO)Nc2cccc(Br)c21,8